Calculated proton affinities (gas phase, 298.15 K, machine-learned potential, ±2 kJ/mol)

ClCN1CCCO1:

ion formed	atom	proton affinity (kJ/mol)
ClC[NH+]1CCCO1	N	890.1
ClCN1CCC[OH+]1	O	804.6

FC(F)(F)N1CCCO1:

ion formed	atom	proton affinity (kJ/mol)
FC(F)(F)[NH+]1CCCO1	N	835.1
FC(F)(F)N1CCC[OH+]1	O	758.4

FC(F)(F)ON1CCCO1:

ion formed	atom	proton affinity (kJ/mol)
FC(F)(F)O[NH+]1CCCO1	N	814.2
FC(F)(F)ON1CCC[OH+]1	O	764.1